Computed isomers of C7H11N5O3 (gas phase, 298.15 K, ±1 kJ/mol):

| isomer | relative enthalpy (kJ/mol) |
| --- | --- |
| CC(C)/C(=N/O)N(O)c1nncnc1O | 3.7 |
| CC(C)/C(=N\O)N(O)c1nncnc1O | 0.0 |